**Enthalpies of homolysis (computed, gas phase, 298.15 K, ±1.9 kJ/mol)**

**NCCC#CCBr**

| bond | radicals formed | enthalpy of homolysis (kJ/mol) |
| --- | --- | --- |
| C-Br | [CH2]C#CCCN + [Br] | 239.3 |
| C-C | [CH2]N + [CH2]C#CCBr | 300.5 |
| C-N | [NH2] + [CH2]CC#CCBr | 366.2 |
| C-H | NCCC#C[CH]Br + [H] | 368.8 |
| C-H | NC[CH]C#CCBr + [H] | 371.5 |
| C-H | N[CH]CC#CCBr + [H] | 386.5 |
| N-H | [NH]CCC#CCBr + [H] | 420.1 |
| C-C | [C]#CCCN + [CH2]Br | 509.6 |
| C-C | [CH2]CN + [C]#CCBr | 532.1 |

**NCCC#CCC=O**

| bond | radicals formed | enthalpy of homolysis (kJ/mol) |
| --- | --- | --- |
| C-C | [CH2]C#CCCN + [CH]=O | 298.5 |
| C-C | [CH2]N + [CH2]C#CCC=O | 303.9 |
| C-H | NCCC#C[CH]C=O + [H] | 344.8 |
| C-N | [NH2] + [CH2]CC#CCC=O | 366.8 |
| C-H | NC[CH]C#CCC=O + [H] | 375.4 |
| C-H | NCCC#CC[C]=O + [H] | 375.4 |
| C-H | N[CH]CC#CCC=O + [H] | 389.0 |
| N-H | [NH]CCC#CCC=O + [H] | 421.6 |
| C-C | [C]#CCCN + [CH2]C=O | 487.0 |
| C-C | [CH2]CN + [C]#CCC=O | 530.3 |

**NCCC#CCF**

| bond | radicals formed | enthalpy of homolysis (kJ/mol) |
| --- | --- | --- |
| C-C | [CH2]N + [CH2]C#CCF | 302.5 |
| C-N | [NH2] + [CH2]CC#CCF | 365.4 |
| C-H | NCCC#C[CH]F + [H] | 371.8 |
| C-H | NC[CH]C#CCF + [H] | 374.3 |
| C-H | N[CH]CC#CCF + [H] | 387.1 |
| C-F | [CH2]C#CCCN + [F] | 410.0 |
| N-H | [NH]CCC#CCF + [H] | 419.8 |
| C-C | [C]#CCCN + [CH2]F | 514.1 |
| C-C | [CH2]CN + [C]#CCF | 530.8 |

**NCCC#CCO**

| bond | radicals formed | enthalpy of homolysis (kJ/mol) |
| --- | --- | --- |
| C-C | [CH2]N + [CH2]C#CCO | 302.0 |
| C-O | [CH2]C#CCCN + [OH] | 337.8 |
| C-H | NCCC#C[CH]O + [H] | 350.2 |
| C-N | [NH2] + [CH2]CC#CCO | 365.6 |
| C-H | NC[CH]C#CCO + [H] | 374.1 |
| C-H | N[CH]CC#CCO + [H] | 386.7 |
| N-H | [NH]CCC#CCO + [H] | 420.2 |
| O-H | NCCC#CC[O] + [H] | 443.8 |
| C-C | [C]#CCCN + [CH2]O | 498.2 |
| C-C | [CH2]CN + [C]#CCO | 527.5 |

**O=C(O)CC#CCO**

| bond | radicals formed | enthalpy of homolysis (kJ/mol) |
| --- | --- | --- |
| C-C | O=[C]O + [CH2]C#CCO | 331.7 |
| C-O | [CH2]C#CCC(=O)O + [OH] | 339.9 |
| C-H | O=C(O)CC#C[CH]O + [H] | 350.3 |
| C-H | O=C(O)[CH]C#CCO + [H] | 356.0 |
| O-H | [O]CC#CCC(=O)O + [H] | 445.3 |
| C-O | O=[C]CC#CCO + [OH] | 456.6 |
| O-H | [O]C(=O)CC#CCO + [H] | 459.4 |
| C-C | [CH2]C(=O)O + [C]#CCO | 497.0 |
| C-C | [C]#CCC(=O)O + [CH2]O | 503.6 |

**O=CCC#CCC1CC1**

| bond | radicals formed | enthalpy of homolysis (kJ/mol) |
| --- | --- | --- |
| C-C | [CH]=O + [CH2]C#CCC1CC1 | 296.7 |
| C-H | O=C[CH]C#CCC1CC1 + [H] | 341.4 |
| C-H | O=CCC#C[CH]C1CC1 + [H] | 360.9 |
| C-C | [CH2]C#CCC=O + [CH]1CC1 | 366.5 |
| C-H | O=[C]CC#CCC1CC1 + [H] | 375.0 |
| C-H | O=CCC#CC[C]1CC1 + [H] | 447.8 |
| C-H | O=CCC#CCC1[CH]C1 + [H] | 455.8 |
| C-C | [CH2]C=O + [C]#CCC1CC1 | 486.6 |
| C-C | [C]#CCC=O + [CH2]C1CC1 | 512.3 |

**O=CCC#CCC=O**

| bond | radicals formed | enthalpy of homolysis (kJ/mol) |
| --- | --- | --- |
| C-C | [CH]=O + [CH2]C#CCC=O | 296.6 |
| C-H | O=C[CH]C#CCC=O + [H] | 346.4 |
| C-H | O=[C]CC#CCC=O + [H] | 375.9 |
| C-C | [CH2]C=O + [C]#CCC=O | 488.0 |

**O=CCC#CCO**

| bond | radicals formed | enthalpy of homolysis (kJ/mol) |
| --- | --- | --- |
| C-C | [CH]=O + [CH2]C#CCO | 296.5 |
| C-O | [CH2]C#CCC=O + [OH] | 337.7 |
| C-H | O=C[CH]C#CCO + [H] | 345.2 |
| C-H | O=CCC#C[CH]O + [H] | 349.5 |
| C-H | O=[C]CC#CCO + [H] | 376.1 |
| O-H | [O]CC#CCC=O + [H] | 444.3 |
| C-C | [CH2]C=O + [C]#CCO | 487.0 |
| C-C | [C]#CCC=O + [CH2]O | 501.0 |